Geometry, computed (isolated molecules, Å, at the energy minimum)

C#C/C(=C\[C@H]1CCCOCOC1)n1ccc(Cl)c1OCCCO, C17H22ClNO4:

45
C17H22ClNO4
H 0.2906 -5.9617 -2.4526
H -4.4777 1.8337 1.0580
C 1.1038 -3.9853 -2.6596
O 1.3123 -2.6692 -0.6871
C 2.0781 -2.0092 0.1958
C 2.6752 -0.3100 1.5309
C 0.8551 -5.2510 -1.8519
C 0.4909 0.2032 -2.6033
Cl 3.7806 -4.0156 0.9661
H 2.9524 -3.4232 -1.7066
H -1.3983 1.4928 -0.6181
H 0.3409 3.1508 -0.2742
C 3.5032 -1.3588 1.8286
C -2.3484 1.5616 1.3059
H -2.6577 5.6116 0.3225
H -2.6189 0.5050 1.2749
O -1.4618 4.0841 -0.1216
H -3.5116 2.6302 -0.1680
H -1.1054 5.5962 1.2293
C -0.5266 3.1437 0.3878
C -3.7054 3.6901 1.7070
O 2.0605 -5.9056 -1.4905
O -2.4838 4.3718 1.9576
H -2.0735 1.7842 2.3410
H 2.1109 -2.0764 -2.5011
C -1.9254 4.9884 0.8411
H -0.2034 3.4321 1.3920
C 1.9747 -2.9942 -1.9281
H 4.3016 -1.3637 2.5484
C 0.6054 0.1291 -1.4040
C 0.7441 0.0830 0.0182
H 2.6432 0.6933 1.9140
C -3.5619 2.4056 0.8962
H 0.1462 -3.5197 -2.9024
H 0.2643 -5.0144 -0.9655
C -0.0428 0.7847 0.8488
H -4.0891 3.4532 2.6982
H 1.6011 -4.2434 -3.5960
C 3.1148 -2.4337 0.9870
H 0.3894 0.2697 -3.6585
H 2.4355 -5.4471 -0.7343
N 1.8113 -0.6990 0.5282
H -4.4112 4.3723 1.2218
C -1.1155 1.7318 0.4101
H 0.1322 0.6791 1.9141

Rotational constants (GHz): 0.493, 0.097, 0.090

CC(C)[C@H]1C[C@H]2CC[C@H]21, C9H16:

25
C9H16
H -1.1100 1.6208 1.6600
H 2.4210 2.3026 -0.9893
H 2.9099 -0.5289 0.2781
C -2.5851 -0.9358 -0.1664
H 2.3742 1.9484 0.7383
C 1.7782 1.9638 -0.1766
C -1.0743 0.9134 0.8345
H 0.9828 2.6980 -0.0460
C 2.3206 -0.4481 -0.6377
H -1.4079 1.4228 -0.0725
H -1.2548 -2.4577 -1.1262
C 0.2666 0.1570 0.6471
H -3.2402 -1.7704 0.0782
C -1.8058 -0.4353 1.0575
H 1.9133 -1.4346 -0.8619
H -2.2261 -0.5912 2.0477
H 2.9957 -0.1677 -1.4464
H -3.1563 -0.1892 -0.7182
H 0.8163 0.1594 1.5941
C -0.5175 -1.1666 0.5476
C 1.2100 0.5790 -0.4619
H -0.8965 -0.8047 -1.6192
H -0.1000 -2.0475 1.0297
C -1.2533 -1.4217 -0.7962
H 0.6392 0.6343 -1.3943

Rotational constants (GHz): 3.053, 1.151, 0.977